Computed bonds broken and formed (isolated molecules, 298.15 K, bond dissociation enthalpies in kJ/mol, ±2 kJ/mol):

N#CCc1ccc(Oc2ccccc2)cc1 + OO → N#CO + OCc1ccc(Oc2ccccc2)cc1
Broken: C-C in N#CCc1ccc(Oc2ccccc2)cc1 449.1, O-O in OO 209.5
Formed: C-O in N#CO 491.9, C-O in OCc1ccc(Oc2ccccc2)cc1 339.1
ΔH = 658.6 - 831.0 = -172.4 kJ/mol

CC(O)CCC(=O)O + ClCl → CC(O)CCl + O=C(O)CCl
Broken: C-C in CC(O)CCC(=O)O 367.8, Cl-Cl in ClCl 242.0
Formed: C-Cl in CC(O)CCl 362.9, C-Cl in O=C(O)CCl 317.5
ΔH = 609.8 - 680.4 = -70.6 kJ/mol

C#CCC=COC(C=C)C1CO1 + F → C#CCC=COC(F)C=C + C1CO1
Broken: C-C in C#CCC=COC(C=C)C1CO1 327.6, F-H in F 570.3
Formed: C-F in C#CCC=COC(F)C=C 425.0, C-H in C1CO1 434.8
ΔH = 897.9 - 859.8 = 38.1 kJ/mol

COCCN(C)C(=O)CC=O + O → O=CCC(=O)O + CNCCOC
Broken: C-N in COCCN(C)C(=O)CC=O 392.8, O-H in O 496.4
Formed: C-O in O=CCC(=O)O 457.5, N-H in CNCCOC 401.5
ΔH = 889.2 - 859.0 = 30.2 kJ/mol